**Calculated reaction enthalpies from bond strengths (gas phase, 298.15 K, bond dissociation enthalpies in kcal/mol, ±0.5 kcal/mol)**

C=CCC(CC)=NO + hydrogen chloride, Cl → C=CCC(CCl)=NO + methane, C
Broken: C-C in C=CCC(CC)=NO 77.0, Cl-H in hydrogen chloride, Cl 103.0
Formed: C-Cl in C=CCC(CCl)=NO 70.9, C-H in methane, C 104.7
ΔH = 180.0 - 175.6 = 4.4 kcal/mol